## Effects of one substituent, computed (gas phase, 298.15 K, from a machine-learned potential, ±1.8 kJ/mol)

### Bond dissociation enthalpy

| substituent | molecule | product | bond dissociation enthalpy (kJ/mol) |
| --- | --- | --- | --- |
| amino | COCC#CCN | CO[CH]C#CCN + [H] | 350 |
| nitro | COCC#CC[N+](=O)[O-] | CO[CH]C#CC[N+](=O)[O-] + [H] | 350 |
| methylthio | COCC#CCSC | CO[CH]C#CCSC + [H] | 356 |
| acetamido | COCC#CCNC(C)=O | CO[CH]C#CCNC(C)=O + [H] | 351 |
| benzyl | COCC#CCCc1ccccc1 | CO[CH]C#CCCc1ccccc1 + [H] | 351 |
| chloro | COCC#CCCl | CO[CH]C#CCCl + [H] | 347 |
| bromo | COCC#CCBr | CO[CH]C#CCBr + [H] | 345 |
| trifluoromethyl | COCC#CCC(F)(F)F | CO[CH]C#CCC(F)(F)F + [H] | 351 |
| acetyl | COCC#CCC(C)=O | CO[CH]C#CCC(C)=O + [H] | 351 |
| acetoxy | COCC#CCOC(C)=O | CO[CH]C#CCOC(C)=O + [H] | 356 |
| carboxy | COCC#CCC(=O)O | CO[CH]C#CCC(=O)O + [H] | 351 |
| ethynyl | C#CCC#CCOC | C#CCC#C[CH]OC + [H] | 352 |
| cyclopropyl | COCC#CCC1CC1 | CO[CH]C#CCC1CC1 + [H] | 353 |
| fluoro | COCC#CCF | CO[CH]C#CCF + [H] | 348 |
| methoxy | COCC#CCOC | CO[CH]C#CCOC + [H] | 356 |
| mercapto | COCC#CCS | CO[CH]C#CCS + [H] | 355 |
| tert-butyl | COCC#CCC(C)(C)C | CO[CH]C#CCC(C)(C)C + [H] | 352 |
| vinyl | C=CCC#CCOC | C=CCC#C[CH]OC + [H] | 358 |
| ethyl | CCCC#CCOC | CCCC#C[CH]OC + [H] | 351 |
| isopropyl | COCC#CCC(C)C | CO[CH]C#CCC(C)C + [H] | 357 |

### Deprotonation enthalpy

| substituent | molecule | product | deprotonation enthalpy (kJ/mol) |
| --- | --- | --- | --- |
| cyano | CCC(O)CC#N | CCC(O)[CH-]C#N | 1524 |
| carbamoyl | CCC(O)CC(N)=O | CCC(O)[CH-]C(N)=O | 1534 |
| acetyl | CCC(O)CC(C)=O | CCC(O)[CH-]C(C)=O | 1495 |
| methoxycarbonyl | CCC(O)CC(=O)OC | CCC(O)[CH-]C(=O)OC | 1522 |
| methylsulfonyl | CCC(O)CS(C)(=O)=O | CCC(O)[CH-]S(C)(=O)=O | 1509 |
| nitro | CCC(O)C[N+](=O)[O-] | CCC(O)[CH-][N+](=O)[O-] | 1451 |
| carboxy | CCC(O)CC(=O)O | CCC(O)[CH-]C(=O)O | 1510 |
| formyl | CCC(O)CC=O | CCC(O)[CH-]C=O | 1484 |

### Proton affinity

| substituent | molecule | product | proton affinity (kJ/mol) |
| --- | --- | --- | --- |
| formyl | N#CCOC(=O)C(O)C=O | N#CCOC(=O)C([OH2+])C=O | 767 |
| ethynyl | C#CC(O)C(=O)OCC#N | C#CC([OH2+])C(=O)OCC#N | 763 |
| methylsulfonyl | CS(=O)(=O)C(O)C(=O)OCC#N | CS(=O)(=O)C([OH2+])C(=O)OCC#N | 754 |
| benzyl | N#CCOC(=O)C(O)Cc1ccccc1 | N#CCOC(=O)C([OH2+])Cc1ccccc1 | 813 |
| trifluoromethyl | N#CCOC(=O)C(O)C(F)(F)F | N#CCOC(=O)C([OH2+])C(F)(F)F | 718 |
| acetyl | CC(=O)C(O)C(=O)OCC#N | CC(=O)C([OH2+])C(=O)OCC#N | 792 |
| carboxy | N#CCOC(=O)C(O)C(=O)O | N#CCOC(=O)C([OH2+])C(=O)O | 774 |
| phenyl | N#CCOC(=O)C(O)c1ccccc1 | N#CCOC(=O)C([OH2+])c1ccccc1 | 803 |
| bromo | N#CCOC(=O)C(O)Br | N#CCOC(=O)C([OH2+])Br | 725 |
| isopropyl | CC(C)C(O)C(=O)OCC#N | CC(C)C([OH2+])C(=O)OCC#N | 786 |
| hydroxy | N#CCOC(=O)C(O)O | N#CCOC(=O)C(O)[OH2+] | 753 |
| H | N#CCOC(=O)CO | N#CCOC(=O)C[OH2+] | 756 |
| methoxycarbonyl | COC(=O)C(O)C(=O)OCC#N | COC(=O)C([OH2+])C(=O)OCC#N | 793 |
| hydroxymethyl | N#CCOC(=O)C(O)CO | N#CCOC(=O)C([OH2+])CO | 788 |
| methyl | CC(O)C(=O)OCC#N | CC([OH2+])C(=O)OCC#N | 775 |
| methoxy | COC(O)C(=O)OCC#N | COC([OH2+])C(=O)OCC#N | 766 |
| methylthio | CSC(O)C(=O)OCC#N | CSC([OH2+])C(=O)OCC#N | 778 |
| vinyl | C=CC(O)C(=O)OCC#N | C=CC([OH2+])C(=O)OCC#N | 779 |
| nitro | N#CCOC(=O)C(O)[N+](=O)[O-] | N#CCOC(=O)C([OH2+])[N+](=O)[O-] | 708 |
| tert-butyl | CC(C)(C)C(O)C(=O)OCC#N | CC(C)(C)C([OH2+])C(=O)OCC#N | 797 |